Computed bond dissociation enthalpies (isolated molecules, 298.15 K, some bonds left out, from a machine-learned potential, ±2 kJ/mol):

**CCCCC(C)ON=O**

bond,radicals formed,bond dissociation enthalpy (kJ/mol)
N-O,CCCCC(C)[O] + [N]=O,179.6
C-O,C[CH]CCCC + [O]N=O,258.5
C-C,CCCC[CH]ON=O + [CH3] (methyl radical),370.9
C-C,[CH2]C (ethyl radical) + [CH2]CC(C)ON=O,371.6
C-C,[CH3] (methyl radical) + [CH2]CCC(C)ON=O,374.6
C-C,[CH2]CC + [CH2]C(C)ON=O,378.3
C-H,C[CH]CCC(C)ON=O + [H] (hydrogen atom),413.5
C-H,CC[CH]CC(C)ON=O + [H] (hydrogen atom),414.1
C-H,CCC[CH]C(C)ON=O + [H] (hydrogen atom),417.4
C-H,[CH2]CCCC(C)ON=O + [H] (hydrogen atom),424.7
C-H,[CH2]C(CCCC)ON=O + [H] (hydrogen atom),430.0

**CCCCC(C)P(C)(C)=O**

bond,radicals formed,bond dissociation enthalpy (kJ/mol)
C-P,C[CH]CCCC + C[P](C)=O,342.7
C-C,[CH2]CCC + C[CH]P(C)(C)=O,356.8
C-P,CCCCC(C)[P](C)=O + [CH3] (methyl radical),356.8
C-C,CCCC[CH]P(C)(C)=O + [CH3] (methyl radical),359.9
C-C,[CH2]CC + [CH2]C(C)P(C)(C)=O,365.9
C-C,[CH2]C (ethyl radical) + [CH2]CC(C)P(C)(C)=O,370.4
C-C,[CH3] (methyl radical) + [CH2]CCC(C)P(C)(C)=O,373.5
C-H,CCCC[C](C)P(C)(C)=O + [H] (hydrogen atom),394.0
C-H,CCC[CH]C(C)P(C)(C)=O + [H] (hydrogen atom),406.0
C-H,C[CH]CCC(C)P(C)(C)=O + [H] (hydrogen atom),411.9
C-H,CC[CH]CC(C)P(C)(C)=O + [H] (hydrogen atom),412.4
C-H,[CH2]C(CCCC)P(C)(C)=O + [H] (hydrogen atom),414.0
C-H,[CH2]CCCC(C)P(C)(C)=O + [H] (hydrogen atom),424.3
C-H,[CH2]P(C)(=O)C(C)CCCC + [H] (hydrogen atom),429.5

**CCCCC(C)S**

bond,radicals formed,bond dissociation enthalpy (kJ/mol)
C-S,C[CH]CCCC + [SH] (sulfanyl radical),309.5
C-C,[CH2]CCC + C[CH]S,347.7
C-C,CCCC[CH]S + [CH3] (methyl radical),350.4
S-H,CCCCC(C)[S] + [H] (hydrogen atom),365.7
C-C,[CH2]CC + [CH2]C(C)S,368.3
C-C,[CH2]C (ethyl radical) + [CH2]CC(C)S,370.0
C-C,[CH3] (methyl radical) + [CH2]CCC(C)S,373.1
C-H,CCCC[C](C)S + [H] (hydrogen atom),388.6
C-H,CCC[CH]C(C)S + [H] (hydrogen atom),408.8
C-H,C[CH]CCC(C)S + [H] (hydrogen atom),412.8
C-H,CC[CH]CC(C)S + [H] (hydrogen atom),414.0
C-H,[CH2]C(S)CCCC + [H] (hydrogen atom),421.1
C-H,[CH2]CCCC(C)S + [H] (hydrogen atom),425.2

**CCCCC(C)SC**

bond,radicals formed,bond dissociation enthalpy (kJ/mol)
C-S,C[CH]CCCC + C[S],299.5
C-S,CCCCC(C)[S] + [CH3] (methyl radical),306.5
C-C,[CH2]CCC + C[CH]SC,341.3
C-C,CCCC[CH]SC + [CH3] (methyl radical),343.9
C-C,[CH2]CC + [CH2]C(C)SC,366.7
C-C,[CH2]C (ethyl radical) + [CH2]CC(C)SC,369.7
C-C,[CH3] (methyl radical) + [CH2]CCC(C)SC,374.8
C-H,CCCC[C](C)SC + [H] (hydrogen atom),384.1
C-H,[CH2]SC(C)CCCC + [H] (hydrogen atom),391.3
C-H,CCC[CH]C(C)SC + [H] (hydrogen atom),408.4
C-H,C[CH]CCC(C)SC + [H] (hydrogen atom),413.0
C-H,CC[CH]CC(C)SC + [H] (hydrogen atom),413.3
C-H,[CH2]C(CCCC)SC + [H] (hydrogen atom),419.5
C-H,[CH2]CCCC(C)SC + [H] (hydrogen atom),424.2